Acidities of [N-]=[N+]=CC(=O)CBr, computed (isolated molecules, 298.15 K, ±0.019 eV):

ion formed	atom	deprotonation enthalpy (eV)
[N-]=[N+]=CC(=O)[CH-]Br	C	15.359